Calculated positions (Å), a molecule relaxed and distorted. Atoms in the order of the SMILES, hydrogens last

N#CCC(=O)/C=C(\O)Cc1ccccc1

Relaxed:
atom  x (Å)   y (Å)   z (Å)
N1    -1.691  3.135   0.313
C2    -0.598  3.226   0.675
C3    0.787   3.320   1.121
C4    1.661   2.115   0.785
O5    2.879   2.260   0.951
C6    1.063   0.898   0.327
C7    1.855   -0.178  0.039
O8    3.169   -0.148  0.167
C9    1.348   -1.498  -0.459
C10   -0.147  -1.609  -0.523
C11   -0.841  -1.223  -1.669
C12   -2.229  -1.277  -1.709
C13   -2.941  -1.723  -0.600
C14   -2.257  -2.116  0.546
C15   -0.868  -2.057  0.582
H16   1.256   4.201   0.686
H17   0.808   3.448   2.204
H18   -0.004  0.824   0.200
H19   3.397   0.761   0.494
H20   1.767   -2.266  0.193
H21   1.793   -1.658  -1.444
H22   -0.290  -0.873  -2.532
H23   -2.755  -0.969  -2.601
H24   -4.020  -1.764  -0.629
H25   -2.803  -2.467  1.409
H26   -0.339  -2.359  1.477

0.618 eV higher:
atom  x (Å)   y (Å)   z (Å)
N1    -1.669  3.119   0.347
C2    -0.605  3.230   0.643
C3    0.783   3.330   1.124
C4    1.664   2.125   0.779
O5    2.868   2.268   0.940
C6    1.070   0.854   0.299
C7    1.858   -0.155  0.019
O8    3.143   -0.180  0.167
C9    1.322   -1.497  -0.448
C10   -0.137  -1.608  -0.524
C11   -0.846  -1.235  -1.669
C12   -2.224  -1.266  -1.694
C13   -2.975  -1.730  -0.590
C14   -2.259  -2.146  0.538
C15   -0.878  -2.067  0.589
H16   1.250   4.177   0.689
H17   0.770   3.457   2.183
H18   -0.011  0.834   0.205
H19   3.395   0.769   0.509
H20   1.768   -2.255  0.167
H21   1.827   -1.658  -1.434
H22   -0.260  -0.888  -2.550
H23   -2.753  -0.991  -2.605
H24   -3.985  -1.743  -0.642
H25   -2.847  -2.457  1.378
H26   -0.301  -2.370  1.468